Enthalpies of isomers (computed, isolated molecules, 298.15 K)

C11H13NO3 (±0.7 kcal/mol)

isomer: enthalpy above the lowest of these (kcal/mol)
CC(=O)OCNC(=O)c1cccc(C)c1: 0.0
CC(=O)NCOc1cccc(C(C)=O)c1: 16.3
CN(C)C(=O)CC(=O)Oc1ccccc1: 18.9

C12H16O3S (±0.3 kcal/mol)

CC(=O)O[C@@H](Cc1ccc(C)cc1)[S@@](C)=O: 0.0
CC(=O)O[C@@H](Cc1ccc(C)cc1)[S@](C)=O: 0.5